**Deprotonation enthalpies (computed, gas phase, 298.15 K, from a machine-learned potential, ±0.02 eV)**

**COCOC(=O)COS(C)(=O)=O**

ion formed: atom; deprotonation enthalpy (eV)
COCOC(=O)[CH-]OS(C)(=O)=O: C; 15.069
[CH2-]S(=O)(=O)OCC(=O)OCOC: C; 15.512

**CSCS(=O)(=O)NC[N+](=O)[O-]**

CSCS(=O)(=O)[N-]C[N+](=O)[O-]: N; 14.176
CSCS(=O)(=O)N[CH-][N+](=O)[O-]: C; 14.555
CS[CH-]S(=O)(=O)NC[N+](=O)[O-]: C; 14.987

**O=C1CCC(CO)CC1C1CC1**

O=C1CCC(CO)C[C-]1C1CC1: C; 15.674
O=C1[CH-]CC(CO)CC1C1CC1: C; 15.791
O=C1CCC(C[O-])CC1C1CC1: O; 15.876

**CC(=O)Oc1cc2ccc(S)cc2o1**

CC(=O)Oc1cc2ccc([S-])cc2o1: S; 14.570
[CH2-]C(=O)Oc1cc2ccc(S)cc2o1: C; 15.203